Heats of reaction (computed, gas phase, 298.15 K, ±2 to 6 kJ/mol)

reaction                                                                                                   type                                             ΔH (kJ/mol)  Gibbs energy of reaction (kJ/mol)
NCNNCc1ccc(N=Cc2ccc3nccnc3c2)cc1Br + ClCl → NCNNC(Cl)c1ccc(N=Cc2ccc3nccnc3c2)cc1Br + Cl                    chlorination of a saturated carbon               -133.9       -129.9
NCNNCc1ccc(N=Cc2ccc3nccnc3c2)cc1Br + C → C=Nc1ccc(CNNCN)c(Br)c1 + Cc1ccc2nccnc2c1                          exchange of groups with methane                  51.1         35.8
NCNNCc1ccc(N=Cc2ccc3nccnc3c2)cc1Br + ClCl → NCNNCc1ccc(N=Cc2ccc3nccnc3c2Cl)cc1Br + Cl                      chlorination of the aromatic ring                -107.8       -104.5
NCNNCc1ccc(N=Cc2ccc3nccnc3c2)cc1Br + ClCl → NCNNCc1cc(Cl)c(N=Cc2ccc3nccnc3c2)cc1Br + Cl                    chlorination of the aromatic ring                -111.8       -107.7
NCNNCc1ccc(N=Cc2ccc3nccnc3c2)cc1Br + O[N+](=O)[O-] → NCNNCc1ccc(N=Cc2ccc3ncc([N+](=O)[O-])nc3c2)cc1Br + O  nitration of the aromatic ring with nitric acid  -105.6       -97.8
NCNNCc1ccc(N=Cc2ccc3nccnc3c2)cc1Br + O[N+](=O)[O-] → NCNNCc1c(Br)cc(N=Cc2ccc3nccnc3c2)cc1[N+](=O)[O-] + O  nitration of the aromatic ring with nitric acid  -102.8       -94.1
NCNNCc1ccc(N=Cc2ccc3nccnc3c2)cc1Br + Cl → NCNNCc1ccc(N=Cc2ccc3nccnc3c2)cc1Cl + Br                          exchange of bromine for chlorine                 9.6          9.8
NCNNCc1ccc(N=Cc2ccc3nccnc3c2)cc1Br + C → CNNCN + Cc1ccc(N=Cc2ccc3nccnc3c2)cc1Br                            exchange of groups with methane                  19.5         6.5
C=C(C)C(Cl)CCCN + C=CC=C → CC1(C(Cl)CCCN)CC=CCC1                                                           Diels-Alder reaction with 1,3-butadiene          -157.8       -90.8
C=C(C)C(Cl)CCCN + O → C=C(C)C(O)CCCN + Cl                                                                  exchange of chlorine for hydroxyl                10.6         18.5
C=C(C)C(Cl)CCCN + C → C=C(C)C(C)Cl + CCCN                                                                  exchange of groups with methane                  13.5         2.9
C=C(C)C(Cl)CCCN + ClCl → C=C(C)C(Cl)CCC(N)Cl + Cl                                                          chlorination of a saturated carbon               -151.0       -148.5
C=C(C)C(Cl)CCCN + O → CC(C)(O)C(Cl)CCCN                                                                    addition of water to the C=C bond                -54.4        -5.3
C=C(C)C(Cl)CCCN + Br → CC(CBr)C(Cl)CCCN                                                                    addition of hydrogen bromide to the C=C bond     -62.6        -16.2
C=C(C)C(Cl)CCCN + O → CC(CO)C(Cl)CCCN                                                                      addition of water to the C=C bond                -36.4        16.8
C=C(C)C(Cl)CCCN + [H][H] → CC(C)C(Cl)CCCN                                                                  hydrogenation of the C=C bond                    -121.5       -83.8
CC(=O)OC1CCCCC1C + O → CC(=O)O + CC1CCCCC1O                                                                hydrolysis of the C(=O)-O bond                   18.7         13.2
CC(=O)OC1CCCCC1C + C → CC + CC1CCCCC1OC=O                                                                  exchange of groups with methane                  41.0         40.4
CC(=O)OC1CCCCC1C + ClCl → CC(=O)OC1CCCCC1CCl + Cl                                                          chlorination of a saturated carbon               -119.7       -116.2
CC(=O)OC1CCCCC1C + ClCl → CC1CCCCC1OC(=O)CCl + Cl                                                          chlorination of a saturated carbon               -97.3        -92.8
Cc1cc(S(C)(=O)=O)on1 + ClCl → Cc1cc(S(=O)(=O)CCl)on1 + Cl                                                  chlorination of a saturated carbon               -93.4        -90.7
Cc1cc(S(C)(=O)=O)on1 + ClCl → CS(=O)(=O)c1cc(CCl)no1 + Cl                                                  chlorination of a saturated carbon               -102.1       -99.5
Cc1cc(S(C)(=O)=O)on1 + ClCl → Cc1noc(S(C)(=O)=O)c1Cl + Cl                                                  chlorination of the aromatic ring                -96.8        -93.9
Cc1cc(S(C)(=O)=O)on1 + O[N+](=O)[O-] → Cc1noc(S(C)(=O)=O)c1[N+](=O)[O-] + O                                nitration of the aromatic ring with nitric acid  -81.0        -72.5
O=C=Cc1ccccc1 + C → C=C=O + Cc1ccccc1                                                                      exchange of groups with methane                  15.7         8.1
O=C=Cc1ccccc1 + ClCl → O=C=Cc1cccc(Cl)c1 + Cl                                                              chlorination of the aromatic ring                -123.0       -120.7
O=C=Cc1ccccc1 + ClCl → O=C=Cc1ccccc1Cl + Cl                                                                chlorination of the aromatic ring                -124.3       -120.4
O=C=Cc1ccccc1 + O[N+](=O)[O-] → O=C=Cc1ccccc1[N+](=O)[O-] + O                                              nitration of the aromatic ring with nitric acid  -122.5       -113.3
O=C=Cc1ccccc1 + O[N+](=O)[O-] → O=C=Cc1ccc([N+](=O)[O-])cc1 + O                                            nitration of the aromatic ring with nitric acid  -129.8       -123.9
CN(C)CN=CCS + ClCl → CN(C)CN=CC(S)Cl + Cl                                                                  chlorination of a saturated carbon               -110.2       -106.9
CN(C)CN=CCS + C → CC=NCN(C)C + CS                                                                          exchange of groups with methane                  13.6         4.1
CN(C)CN=CCS + C → C=NCN(C)C + CCS                                                                          exchange of groups with methane                  35.1         26.5
CN(C)CN=CCS + ClCl → CN(C)C(Cl)N=CCS + Cl                                                                  chlorination of a saturated carbon               -147.3       -145.1
CN(C)CN=CCS + [H][H] → CN(C)CNCCS                                                                          hydrogenation of the C=N bond                    -86.3        -48.4